Effects of one substituent (computed, gas phase, 298.15 K, ±0.5 kcal/mol)

Bond dissociation enthalpy

{"substituent": "methoxy", "molecule": "COCNC(=O)NCC(=O)OC", "product": "COCN[C]=O + COC(=O)C[NH]", "bond_dissociation_enthalpy_kcal_per_mol": 95.0}
{"substituent": "ethyl", "molecule": "CCCNC(=O)NCC(=O)OC", "product": "CCCN[C]=O + COC(=O)C[NH]", "bond_dissociation_enthalpy_kcal_per_mol": 94.1}
{"substituent": "acetoxy", "molecule": "COC(=O)CNC(=O)NCOC(C)=O", "product": "COC(=O)C[NH] + CC(=O)OCN[C]=O", "bond_dissociation_enthalpy_kcal_per_mol": 96.1}
{"substituent": "hydroxy", "molecule": "COC(=O)CNC(=O)NCO", "product": "COC(=O)C[NH] + O=[C]NCO", "bond_dissociation_enthalpy_kcal_per_mol": 97.0}
{"substituent": "chloro", "molecule": "COC(=O)CNC(=O)NCCl", "product": "COC(=O)C[NH] + O=[C]NCCl", "bond_dissociation_enthalpy_kcal_per_mol": 96.9}

{"substituent": "methylthio", "molecule": "CSCC(O)CCO", "product": "CSC[CH]O + [CH2]CO", "bond_dissociation_enthalpy_kcal_per_mol": 86.2}
{"substituent": "acetamido", "molecule": "CC(=O)NCC(O)CCO", "product": "CC(=O)NC[CH]O + [CH2]CO", "bond_dissociation_enthalpy_kcal_per_mol": 87.0}
{"substituent": "methylsulfonyl", "molecule": "CS(=O)(=O)CC(O)CCO", "product": "CS(=O)(=O)C[CH]O + [CH2]CO", "bond_dissociation_enthalpy_kcal_per_mol": 85.7}
{"substituent": "trifluoromethyl", "molecule": "OCCC(O)CC(F)(F)F", "product": "[CH2]CO + O[CH]CC(F)(F)F", "bond_dissociation_enthalpy_kcal_per_mol": 88.6}
{"substituent": "methoxycarbonyl", "molecule": "COC(=O)CC(O)CCO", "product": "COC(=O)C[CH]O + [CH2]CO", "bond_dissociation_enthalpy_kcal_per_mol": 89.0}

Proton affinity

{"substituent": "phenoxy", "molecule": "CSCOC(=O)OCOc1ccccc1", "product": "CSC[OH+]C(=O)OCOc1ccccc1", "proton_affinity_kcal_per_mol": 183.4}
{"substituent": "H", "molecule": "COC(=O)OCSC", "product": "COC(=O)[OH+]CSC", "proton_affinity_kcal_per_mol": 182.1}
{"substituent": "chloromethyl", "molecule": "CSCOC(=O)OCCCl", "product": "CSC[OH+]C(=O)OCCCl", "proton_affinity_kcal_per_mol": 180.0}
{"substituent": "dimethylphosphino", "molecule": "CSCOC(=O)OCP(C)C", "product": "CSC[OH+]C(=O)OCP(C)C", "proton_affinity_kcal_per_mol": 183.6}
{"substituent": "2-thienyl", "molecule": "CSCOC(=O)OCc1cccs1", "product": "CSC[OH+]C(=O)OCc1cccs1", "proton_affinity_kcal_per_mol": 184.3}